## Calculated reaction thermochemistry (isolated molecules, 298.15 K, ±3 kJ/mol)

| reaction | reaction enthalpy (kJ/mol) |
| --- | --- |
| CC(=O)Nc1cnccc1Br + Cl -> CC(=O)Nc1cnccc1Cl + Br | 4 |